A distorted molecule: calculated forces (kcal/mol/Å, ±0.2) and positions (Å); atoms in the order of the SMILES, hydrogens last

## CN(/C=C/C(=O)O)CC#N

Energy above the relaxed shape: 59.7 kcal/mol

atom Fx Fy Fz x y z
C1 4.3 -44.6 -151.0 -0.294 1.880 0.268
N2 -34.9 77.5 72.7 -0.928 0.500 0.027
C3 127.6 132.0 -51.1 -0.173 -0.554 -0.291
C4 -38.6 6.3 44.8 1.088 -0.428 -0.903
C5 154.0 269.0 9.6 1.568 -1.730 -1.421
O6 -107.5 -219.7 -17.2 1.188 -2.757 -1.566
O7 -16.7 -67.3 -5.1 2.910 -1.398 -1.870
C8 42.2 -104.4 -51.4 -2.018 0.343 1.054
C9 24.5 -11.3 79.9 -1.514 0.376 2.412
N10 -22.9 6.3 -68.2 -1.111 0.327 3.527
H11 -20.8 9.8 4.3 -1.021 2.620 0.467
H12 -30.3 -3.7 64.3 0.221 2.108 -0.828
H13 45.6 -6.6 49.8 0.474 1.880 0.935
H14 -67.2 -122.5 5.2 -0.475 -1.468 -0.346
H15 -29.3 -47.4 -10.5 1.758 0.511 -0.839
H16 5.9 44.1 5.4 3.154 -2.335 -2.159
H17 -36.9 30.1 -9.1 -2.737 1.068 0.904
H18 0.7 52.4 27.5 -2.382 -0.749 0.760